**Isomers, calculated (isolated molecules, 298.15 K)**

C17H26N2OS2 (±1.3 kJ/mol)

isomer,relative enthalpy (kJ/mol)
CCC1(O[C@]23CCCCC[C@H]2Sc2[nH]cnc23)CCSCC1,0
CCC1(O[C@]23CCCCC[C@@H]2Sc2[nH]cnc23)CCSCC1,5

C13H14O2 (±3 kJ/mol)

isomer,relative enthalpy (kJ/mol)
CCc1ccc(-c2ccc(OC)cc2)o1,0
CC(=O)CC(=O)c1cccc(C2CC2)c1,7
C=Cc1cc(C(=O)OC)cc(C2CC2)c1,27

C6H11FS (±1.5 kJ/mol)

isomer,relative enthalpy (kJ/mol)
F[C@@H]1CC[C@H](S)CC1,0
F[C@H]1CCC[C@H](S)C1,1
F[C@H]1CCCC[C@@H]1S,1
CS[C@H]1CC[C@H](F)C1,34
CS[C@H]1CCC[C@@H]1F,35
CC(C)(C)CC(F)=S,50
CC(C)CC(=S)CF,87
CS[C@H](F)CC1CC1,126

C18H18N2 (±4 kJ/mol)

isomer,relative enthalpy (kJ/mol)
CCc1ccc2nncc(CCc3ccccc3)c2c1,0
Cc1cccc(CCCc2cccc3cnncc23)c1,1
C=C[C@H]1CCN[C@@H](C#Cc2cccc3cccnc23)C1,154

C8H8ClN (±0.8 kJ/mol)

isomer,relative enthalpy (kJ/mol)
C/C=C/c1ccncc1Cl,0
C/C=C\c1ccncc1Cl,7

C5H7NO4 (±0.8 kJ/mol)

isomer,relative enthalpy (kJ/mol)
NC(=O)/C=C/C(=O)OCO,0
NC(=O)/C=C\C(=O)OCO,10

C7H9NO5 (±1 kJ/mol)

isomer,relative enthalpy (kJ/mol)
O=C(O)[C@H]1C(=O)NC(=O)[C@@H]1CCO,0
O=C(O)[C@H]1C(=O)NC(=O)[C@H]1CCO,13

C7H12O (±0.8 kJ/mol)

isomer,relative enthalpy (kJ/mol)
C[C@H]1C[C@H]1/C=C/CO,0
C[C@H]1C[C@@H]1/C=C/CO,1
C[C@H]1C[C@@H]1/C=C\CO,5
C[C@H]1C[C@H]1/C=C\CO,10